Computed positions (Å), relaxed molecules. Atoms in no particular order

atom x y z
H1 -2.205 -0.827 1.329
H2 -0.044 2.261 1.002
H3 0.213 -0.664 1.823
H4 -2.258 0.897 0.951
C5 -0.034 -0.274 -0.249
H6 1.222 -4.055 -0.191
C7 0.407 -1.496 -0.599
H8 1.477 1.427 1.319
H9 -0.278 -3.204 1.472
C10 0.777 1.607 -1.832
H11 -0.720 1.106 -3.395
C12 -0.350 0.791 -1.239
C13 0.413 1.439 1.553
C14 -0.247 0.107 1.200
H15 0.297 1.643 2.618
H16 -1.241 1.364 -1.011
H17 0.466 -0.223 -3.042
C18 -1.740 0.136 1.536
H19 0.491 -1.717 -1.658
H20 1.778 1.301 -1.571
Si21 0.852 -2.853 0.584
C22 -0.021 0.674 -2.696
H23 1.996 -2.486 1.449
H24 0.632 2.671 -1.945
H25 -1.886 0.374 2.590

SMILES: CC(C)/C(=C\[SiH3])C1CC1

atom x y z
H1 0.293 -1.195 -1.224
H2 -1.036 -0.388 1.010
H3 -1.626 2.938 -2.199
C4 -0.295 2.022 0.004
H5 0.035 -0.087 2.367
O6 -3.093 3.936 -0.079
C7 2.569 -3.382 0.013
C8 1.710 -1.960 1.756
H9 0.195 2.911 -0.380
H10 3.217 -4.184 -0.309
C11 -0.003 -0.166 1.277
C12 0.891 -1.304 0.842
N13 -1.135 -0.069 -3.025
H14 1.763 -3.027 -1.947
C15 1.753 -2.731 -0.908
H16 -3.146 2.106 -1.949
H17 3.175 -3.495 2.069
C18 0.921 -1.697 -0.497
H19 1.498 1.355 0.799
C20 -2.465 3.058 0.457
C21 -2.072 2.035 -1.784
C22 -1.550 0.871 -2.496
C23 2.546 -2.994 1.347
H24 -2.340 3.032 1.553
C25 0.442 1.135 0.679
H26 -2.170 1.004 0.112
C27 -1.767 1.938 -0.287
H28 1.692 -1.663 2.798

SMILES: N#CC[C@H](C=O)/C=C\Cc1ccccc1